**Isomers (calculated, isolated molecules, 298.15 K)**

**C14H12F2N6O (±1 kcal/mol)**

isomer: ΔH relative to the lowest isomer listed (kcal/mol)
Cc1nnnc(N)c1NC(=O)c1c(N)cccc1C#CC(F)F: 0.0
N[C@@H]1c2nnnc(Cc3ccc4nonc4c3)c2C[C@H]1C(F)F: 37.1

**C14H19N5O4S (±1 kcal/mol)**

CC(C)(C)Cc1nc(NC(=O)CC#N)c(C(N)=O)c(S(C)(=O)=O)n1: 0.0
COC(=O)C(C)(C)c1cncn1[C@@H](CO)O[C@@H]1Cc2nsnc2N1: 29.7
CCOc1c(C)cc(NS(=O)(=O)c2cccc(NO)c2)nc1NN: 77.6
CS[C@@H]1CC[C@@H](C(=O)O)[C@@H]([C@@H](CO)NC(=O)n2cc(C#N)nn2)C1: 19.4
C[C@@H]1CC(/C=N/O)(/C=N/O)C[C@@H](OC(=O)c2cc(CN)cnn2)S1: 111.4

**C14H23BN6O2S (±0.3 kcal/mol)**

CN(C)[C@@]12C[C@@H]3C[C@H](/C(=N/c4cn[nH]n4)B(O)O)C[C@@]31CSCN2: 16.7
CN(C)[C@@]12C[C@H]3C[C@@H](/C(=N/c4cn[nH]n4)B(O)O)C[C@]31CSCN2: 0.0